# Calculated conformers (isolated molecules, atoms numbered as in the SMILES, hydrogens last, ±0.004 eV)

## C=C[C@@H](NC(C)=O)OC/C=C/C(C)(C)C

{"conformer": "1", "shape": "C1-C2-C3-N4 -125°; C2-C3-N4-C5 -134°; C3-N4-C5-C6 178°; C2-C3-O8-C9 159°; C3-O8-C9-C10 -79°", "delta_e_ev": 0.000}
{"conformer": "2", "shape": "C1-C2-C3-N4 -125°; C2-C3-N4-C5 -136°; C3-N4-C5-C6 180°; C2-C3-O8-C9 167°; C3-O8-C9-C10 178°", "delta_e_ev": 0.011}
{"conformer": "3", "shape": "C1-C2-C3-N4 111°; C2-C3-N4-C5 -137°; C3-N4-C5-C6 176°; C2-C3-O8-C9 166°; C3-O8-C9-C10 92°", "delta_e_ev": 0.038}
{"conformer": "4", "shape": "C1-C2-C3-N4 20°; C2-C3-N4-C5 -152°; C3-N4-C5-C6 -167°; C2-C3-O8-C9 93°; C3-O8-C9-C10 68°", "delta_e_ev": 0.047}
{"conformer": "5", "shape": "C1-C2-C3-N4 15°; C2-C3-N4-C5 -169°; C3-N4-C5-C6 22°; C2-C3-O8-C9 -61°; C3-O8-C9-C10 -77°", "delta_e_ev": 0.062}

## C=C[C@@H](NC(C)=O)OC/C=C\C(C)(C)C

{"conformer": "1", "shape": "C1-C2-C3-N4 -123°; C2-C3-N4-C5 -139°; C3-N4-C5-C6 -175°; C2-C3-O8-C9 165°; C3-O8-C9-C10 170°", "delta_e_ev": 0.000}
{"conformer": "2", "shape": "C1-C2-C3-N4 -123°; C2-C3-N4-C5 -146°; C3-N4-C5-C6 -170°; C2-C3-O8-C9 168°; C3-O8-C9-C10 86°", "delta_e_ev": 0.014}
{"conformer": "3", "shape": "C1-C2-C3-N4 22°; C2-C3-N4-C5 -138°; C3-N4-C5-C6 -180°; C2-C3-O8-C9 167°; C3-O8-C9-C10 -177°", "delta_e_ev": 0.047}
{"conformer": "4", "shape": "C1-C2-C3-N4 -112°; C2-C3-N4-C5 -157°; C3-N4-C5-C6 -170°; C2-C3-O8-C9 85°; C3-O8-C9-C10 66°", "delta_e_ev": 0.053}
{"conformer": "5", "shape": "C1-C2-C3-N4 126°; C2-C3-N4-C5 -156°; C3-N4-C5-C6 -169°; C2-C3-O8-C9 81°; C3-O8-C9-C10 -178°", "delta_e_ev": 0.106}